## Conformers, computed (isolated molecules, atoms numbered as in the SMILES, hydrogens last, from a machine-learned potential, ±0.4 kJ/mol)

### O=[N+]([O-])[C@@H]1CCC[C@@H](O)N1

| conformer | shape | relative energy (kJ/mol) |
| --- | --- | --- |
| 1 | O1-N2-C4-C5 131°; C7-C8-O9-H19 64°; N2 on C4 axial; O9 on C8 equatorial | 0.0 |
| 2 | O1-N2-C4-C5 131°; C7-C8-O9-H19 -88°; N2 on C4 axial; O9 on C8 equatorial | 9.0 |
| 3 | O1-N2-C4-C5 -19°; C7-C8-O9-H19 -170°; N2 on C4 equatorial; O9 on C8 axial | 12.1 |
| 4 | O1-N2-C4-C5 102°; C7-C8-O9-H19 -172°; N2 on C4 axial; O9 on C8 equatorial | 20.1 |
| 5 | O1-N2-C4-C5 87°; C7-C8-O9-H19 -176° | 30.9 |

### O=[N+]([O-])[C@@H]1CCC[C@H](O)N1

| conformer | shape | relative energy (kJ/mol) |
| --- | --- | --- |
| 1 | O1-N2-C4-C5 101°; C7-C8-O9-H19 -87°; N2 on C4 axial; O9 on C8 axial; hydrogen bond O9-H···O1 1.90 Å | 0.0 |
| 2 | O1-N2-C4-C5 159°; C7-C8-O9-H19 -166°; N2 on C4 axial; O9 on C8 axial | 0.8 |
| 3 | O1-N2-C4-C5 84°; C7-C8-O9-H19 -175°; N2 on C4 equatorial; O9 on C8 equatorial | 17.1 |
| 4 | O1-N2-C4-C5 165°; C7-C8-O9-H19 74°; N2 on C4 equatorial; O9 on C8 equatorial | 29.5 |